**Conformers, calculated (isolated molecules, atoms numbered as in the SMILES, hydrogens last, ±0.4 kJ/mol)**

ONc1ccnnn1:

{"conformer": "1", "shape": "H9-O1-N2-C3 124°; O1-N2-C3-C4 -28°", "energy_above_the_lowest_kj_per_mol": 0.0}
{"conformer": "2", "shape": "H9-O1-N2-C3 -9°; O1-N2-C3-C4 -169°; hydrogen bond O1-H···N8 1.93 Å", "energy_above_the_lowest_kj_per_mol": 8.4}
{"conformer": "3", "shape": "H9-O1-N2-C3 66°; O1-N2-C3-C4 25°", "energy_above_the_lowest_kj_per_mol": 12.0}

O=C/C=N/Cc1cccs1:

{"conformer": "1", "shape": "O1-C2-C3-N4 180°; C3-N4-C5-C6 -119°; N4-C5-C6-C7 126°", "energy_above_the_lowest_kj_per_mol": 0.0}
{"conformer": "2", "shape": "O1-C2-C3-N4 179°; C3-N4-C5-C6 -123°; N4-C5-C6-C7 131°", "energy_above_the_lowest_kj_per_mol": 0.0}
{"conformer": "3", "shape": "O1-C2-C3-N4 -179°; C3-N4-C5-C6 120°; N4-C5-C6-C7 109°", "energy_above_the_lowest_kj_per_mol": 0.8}
{"conformer": "4", "shape": "O1-C2-C3-N4 -179°; C3-N4-C5-C6 117°; N4-C5-C6-C7 60°", "energy_above_the_lowest_kj_per_mol": 2.8}

O=C/C=N\Cc1cccs1:

{"conformer": "1", "shape": "O1-C2-C3-N4 -176°; C3-N4-C5-C6 -89°; N4-C5-C6-C7 126°", "energy_above_the_lowest_kj_per_mol": 0.0}
{"conformer": "2", "shape": "O1-C2-C3-N4 -180°; C3-N4-C5-C6 -85°; N4-C5-C6-C7 130°", "energy_above_the_lowest_kj_per_mol": 0.1}
{"conformer": "3", "shape": "O1-C2-C3-N4 -179°; C3-N4-C5-C6 77°; N4-C5-C6-C7 6°", "energy_above_the_lowest_kj_per_mol": 0.6}
{"conformer": "4", "shape": "O1-C2-C3-N4 -17°; C3-N4-C5-C6 96°; N4-C5-C6-C7 -109°", "energy_above_the_lowest_kj_per_mol": 1.1}
{"conformer": "5", "shape": "O1-C2-C3-N4 180°; C3-N4-C5-C6 -179°; N4-C5-C6-C7 0°", "energy_above_the_lowest_kj_per_mol": 2.6}

O=C(Oc1cc([N+](=O)[O-])nnn1)[C@@H]1CCN[C@@H]2CNC[C@@H]21:

{"conformer": "1", "shape": "O1-C2-O3-C4 6°; C2-O3-C4-C5 41°; C5-C6-N7-O8 -168°; O1-C2-C13-C14 9°; C2 on C13 equatorial; C18 on C17 equatorial; C20 on C21 axial", "energy_above_the_lowest_kj_per_mol": 0.0}
{"conformer": "2", "shape": "O1-C2-O3-C4 -3°; C2-O3-C4-C5 -45°; C5-C6-N7-O8 173°; O1-C2-C13-C14 134°; C2 on C13 equatorial; C18 on C17 equatorial; C20 on C21 axial", "energy_above_the_lowest_kj_per_mol": 3.0}
{"conformer": "3", "shape": "O1-C2-O3-C4 0°; C2-O3-C4-C5 45°; C5-C6-N7-O8 11°; O1-C2-C13-C14 -148°; C2 on C13 equatorial; C18 on C17 equatorial; C20 on C21 axial", "energy_above_the_lowest_kj_per_mol": 6.4}
{"conformer": "4", "shape": "O1-C2-O3-C4 -7°; C2-O3-C4-C5 89°; C5-C6-N7-O8 -180°; O1-C2-C13-C14 -144°; C2 on C13 equatorial; C18 on C17 equatorial; C20 on C21 axial", "energy_above_the_lowest_kj_per_mol": 6.5}
{"conformer": "5", "shape": "O1-C2-O3-C4 -6°; C2-O3-C4-C5 -45°; C5-C6-N7-O8 169°; O1-C2-C13-C14 -146°; C2 on C13 equatorial; C18 on C17 equatorial; C20 on C21 axial", "energy_above_the_lowest_kj_per_mol": 6.8}

O=C(Oc1cc([N+](=O)[O-])nnn1)[C@@H]1CCN[C@H]2CNC[C@@H]21:

{"conformer": "1", "shape": "O1-C2-O3-C4 8°; C2-O3-C4-C5 39°; C5-C6-N7-O8 -176°; O1-C2-C13-C14 29°; C2 on C13 axial; C18 on C17 equatorial; C20 on C21 equatorial", "energy_above_the_lowest_kj_per_mol": 0.0}
{"conformer": "2", "shape": "O1-C2-O3-C4 -3°; C2-O3-C4-C5 -44°; C5-C6-N7-O8 173°; O1-C2-C13-C14 103°; C2 on C13 axial; C18 on C17 equatorial; C20 on C21 equatorial", "energy_above_the_lowest_kj_per_mol": 1.5}
{"conformer": "3", "shape": "O1-C2-O3-C4 7°; C2-O3-C4-C5 44°; C5-C6-N7-O8 -172°; O1-C2-C13-C14 34°; C2 on C13 axial; C18 on C17 equatorial; C20 on C21 equatorial", "energy_above_the_lowest_kj_per_mol": 1.5}
{"conformer": "4", "shape": "O1-C2-O3-C4 1°; C2-O3-C4-C5 46°; C5-C6-N7-O8 5°; O1-C2-C13-C14 92°; C2 on C13 axial; C18 on C17 equatorial; C20 on C21 equatorial", "energy_above_the_lowest_kj_per_mol": 3.8}
{"conformer": "5", "shape": "O1-C2-O3-C4 -10°; C2-O3-C4-C5 113°; C5-C6-N7-O8 7°; O1-C2-C13-C14 58°; C2 on C13 axial; C18 on C17 equatorial; C20 on C21 equatorial", "energy_above_the_lowest_kj_per_mol": 4.3}

O=C(Oc1cc([N+](=O)[O-])nnn1)[C@@H]1CCN[C@H]2CNC[C@H]21:

{"conformer": "1", "shape": "O1-C2-O3-C4 1°; C2-O3-C4-C5 44°; C5-C6-N7-O8 11°; O1-C2-C13-C14 108°; C2 on C13 equatorial; C18 on C17 axial; C20 on C21 equatorial", "energy_above_the_lowest_kj_per_mol": 0.0}
{"conformer": "2", "shape": "O1-C2-O3-C4 -16°; C2-O3-C4-C5 122°; C5-C6-N7-O8 6°; O1-C2-C13-C14 109°; C2 on C13 equatorial; C18 on C17 axial; C20 on C21 equatorial", "energy_above_the_lowest_kj_per_mol": 3.1}
{"conformer": "3", "shape": "O1-C2-O3-C4 6°; C2-O3-C4-C5 -91°; C5-C6-N7-O8 -7°; O1-C2-C13-C14 46°; C2 on C13 equatorial; C18 on C17 axial; C20 on C21 equatorial", "energy_above_the_lowest_kj_per_mol": 4.2}
{"conformer": "4", "shape": "O1-C2-O3-C4 0°; C2-O3-C4-C5 48°; C5-C6-N7-O8 -168°; O1-C2-C13-C14 115°; C2 on C13 axial; C18 on C17 equatorial; C20 on C21 axial", "energy_above_the_lowest_kj_per_mol": 5.0}
{"conformer": "5", "shape": "O1-C2-O3-C4 -3°; C2-O3-C4-C5 -44°; C5-C6-N7-O8 -9°; O1-C2-C13-C14 -127°; C2 on C13 equatorial; C18 on C17 axial; C20 on C21 equatorial", "energy_above_the_lowest_kj_per_mol": 5.5}